Molecules relaxed and distorted, calculated positions (Å). Atoms in the order of the SMILES, hydrogens last

# C=CCN[C@@H](B(O)O)C(=O)O

Relaxed:
| atom | x (Å) | y (Å) | z (Å) |
| --- | --- | --- | --- |
| C1 | -1.994 | 1.508 | 1.224 |
| C2 | -1.580 | 0.261 | 1.447 |
| C3 | -1.510 | -0.803 | 0.393 |
| N4 | -0.139 | -1.161 | 0.004 |
| C5 | 0.621 | -0.104 | -0.674 |
| B6 | 1.845 | 0.555 | 0.140 |
| O7 | 2.923 | 1.046 | -0.491 |
| O8 | 1.801 | 0.649 | 1.498 |
| C9 | 1.060 | -0.582 | -2.052 |
| O10 | 1.757 | 0.084 | -2.781 |
| O11 | 0.622 | -1.788 | -2.389 |
| H12 | -2.350 | 1.810 | 0.247 |
| H13 | -2.003 | 2.252 | 2.006 |
| H14 | -1.249 | -0.020 | 2.443 |
| H15 | -1.999 | -1.713 | 0.742 |
| H16 | -2.033 | -0.473 | -0.505 |
| H17 | 0.367 | -1.521 | 0.803 |
| H18 | -0.046 | 0.743 | -0.877 |
| H19 | 2.839 | 0.921 | -1.448 |
| H20 | 0.946 | 0.424 | 1.864 |
| H21 | 0.124 | -2.086 | -1.597 |

1.704 eV higher:
| atom | x (Å) | y (Å) | z (Å) |
| --- | --- | --- | --- |
| C1 | -2.105 | 1.484 | 1.238 |
| C2 | -1.570 | 0.222 | 1.438 |
| C3 | -1.533 | -0.786 | 0.401 |
| N4 | -0.178 | -1.188 | -0.037 |
| C5 | 0.661 | -0.004 | -0.682 |
| B6 | 1.790 | 0.531 | 0.123 |
| O7 | 2.933 | 1.078 | -0.495 |
| O8 | 1.825 | 0.637 | 1.571 |
| C9 | 1.030 | -0.580 | -2.024 |
| O10 | 1.783 | 0.073 | -2.696 |
| O11 | 0.662 | -1.753 | -2.401 |
| H12 | -2.343 | 1.760 | 0.228 |
| H13 | -2.002 | 2.258 | 1.945 |
| H14 | -1.250 | -0.042 | 2.454 |
| H15 | -1.959 | -1.689 | 0.806 |
| H16 | -1.985 | -0.426 | -0.532 |
| H17 | 0.350 | -1.527 | 0.760 |
| H18 | -0.104 | 0.696 | -0.863 |
| H19 | 2.810 | 0.972 | -1.335 |
| H20 | 0.905 | 0.379 | 1.813 |
| H21 | 0.117 | -2.182 | -1.611 |

# NC/C=N/OC(=O)Cc1ccco1

1.748 eV higher:
| atom | x (Å) | y (Å) | z (Å) |
| --- | --- | --- | --- |
| N1 | -0.865 | -1.280 | 2.340 |
| C2 | -2.116 | -0.727 | 1.864 |
| C3 | -2.024 | 0.459 | 0.948 |
| N4 | -0.877 | 0.919 | 0.647 |
| O5 | -1.018 | 2.013 | -0.242 |
| C6 | 0.170 | 2.414 | -0.784 |
| O7 | 0.151 | 3.348 | -1.533 |
| C8 | 1.414 | 1.639 | -0.416 |
| C9 | 1.366 | 0.241 | -0.929 |
| C10 | 1.027 | -0.411 | -1.930 |
| C11 | 1.138 | -1.718 | -1.974 |
| C12 | 1.660 | -1.918 | -0.742 |
| O13 | 1.806 | -0.733 | -0.086 |
| H14 | -0.378 | -0.588 | 2.895 |
| H15 | -0.256 | -1.467 | 1.553 |
| H16 | -2.671 | -1.505 | 1.332 |
| H17 | -2.738 | -0.454 | 2.719 |
| H18 | -2.927 | 0.899 | 0.533 |
| H19 | 2.248 | 2.192 | -0.840 |
| H20 | 1.518 | 1.602 | 0.666 |
| H21 | 0.549 | 0.236 | -2.941 |
| H22 | 0.920 | -2.477 | -2.704 |
| H23 | 1.980 | -2.792 | -0.206 |

Relaxed:
| atom | x (Å) | y (Å) | z (Å) |
| --- | --- | --- | --- |
| N1 | -0.865 | -1.280 | 2.340 |
| C2 | -2.116 | -0.727 | 1.864 |
| C3 | -2.024 | 0.459 | 0.948 |
| N4 | -0.877 | 0.919 | 0.647 |
| O5 | -1.018 | 2.013 | -0.242 |
| C6 | 0.170 | 2.414 | -0.784 |
| O7 | 0.151 | 3.348 | -1.533 |
| C8 | 1.414 | 1.639 | -0.416 |
| C9 | 1.366 | 0.241 | -0.929 |
| C10 | 0.948 | -0.303 | -2.099 |
| C11 | 1.138 | -1.718 | -1.974 |
| C12 | 1.660 | -1.918 | -0.742 |
| O13 | 1.806 | -0.733 | -0.086 |
| H14 | -0.378 | -0.588 | 2.895 |
| H15 | -0.256 | -1.467 | 1.553 |
| H16 | -2.671 | -1.505 | 1.332 |
| H17 | -2.738 | -0.454 | 2.719 |
| H18 | -2.927 | 0.899 | 0.533 |
| H19 | 2.248 | 2.192 | -0.840 |
| H20 | 1.518 | 1.602 | 0.666 |
| H21 | 0.549 | 0.236 | -2.941 |
| H22 | 0.920 | -2.477 | -2.704 |
| H23 | 1.980 | -2.792 | -0.206 |

# CC(C)COCc1ccccc1

0.652 eV higher:
| atom | x (Å) | y (Å) | z (Å) |
| --- | --- | --- | --- |
| C1 | -2.484 | 1.168 | -0.030 |
| C2 | -1.353 | 2.152 | 0.494 |
| C3 | -1.117 | 3.336 | -0.347 |
| C4 | -0.024 | 1.362 | 0.698 |
| O5 | -0.185 | 0.331 | 1.646 |
| C6 | 0.897 | -0.490 | 1.717 |
| C7 | 1.119 | -1.425 | 0.474 |
| C8 | 2.333 | -1.585 | -0.083 |
| C9 | 2.493 | -2.365 | -1.202 |
| C10 | 1.376 | -3.046 | -1.694 |
| C11 | 0.136 | -2.900 | -1.141 |
| C12 | -0.001 | -2.081 | 0.023 |
| H13 | -2.187 | 0.883 | -1.039 |
| H14 | -2.594 | 0.346 | 0.584 |
| H15 | -3.401 | 1.745 | -0.076 |
| H16 | -1.642 | 2.437 | 1.518 |
| H17 | -2.101 | 3.871 | -0.485 |
| H18 | -0.377 | 4.025 | 0.019 |
| H19 | -0.835 | 3.008 | -1.359 |
| H20 | 0.730 | 2.005 | 0.981 |
| H21 | 0.219 | 0.914 | -0.256 |
| H22 | 0.779 | -1.114 | 2.582 |
| H23 | 1.798 | 0.080 | 1.866 |
| H24 | 3.196 | -1.054 | 0.343 |
| H25 | 3.458 | -2.528 | -1.614 |
| H26 | 1.543 | -3.691 | -2.571 |
| H27 | -0.720 | -3.455 | -1.522 |
| H28 | -0.978 | -1.925 | 0.476 |

Relaxed:
| atom | x (Å) | y (Å) | z (Å) |
| --- | --- | --- | --- |
| C1 | -2.454 | 1.208 | -0.034 |
| C2 | -1.360 | 2.111 | 0.523 |
| C3 | -1.149 | 3.329 | -0.367 |
| C4 | -0.057 | 1.353 | 0.667 |
| O5 | -0.224 | 0.326 | 1.626 |
| C6 | 0.910 | -0.510 | 1.724 |
| C7 | 1.090 | -1.400 | 0.519 |
| C8 | 2.337 | -1.566 | -0.073 |
| C9 | 2.494 | -2.403 | -1.175 |
| C10 | 1.396 | -3.072 | -1.700 |
| C11 | 0.141 | -2.904 | -1.117 |
| C12 | -0.009 | -2.075 | -0.013 |
| H13 | -2.189 | 0.872 | -1.038 |
| H14 | -2.591 | 0.330 | 0.595 |
| H15 | -3.403 | 1.740 | -0.096 |
| H16 | -1.653 | 2.446 | 1.521 |
| H17 | -2.078 | 3.889 | -0.480 |
| H18 | -0.398 | 4.001 | 0.047 |
| H19 | -0.821 | 3.027 | -1.363 |
| H20 | 0.748 | 2.025 | 0.989 |
| H21 | 0.231 | 0.925 | -0.303 |
| H22 | 0.750 | -1.115 | 2.616 |
| H23 | 1.815 | 0.088 | 1.880 |
| H24 | 3.192 | -1.034 | 0.326 |
| H25 | 3.468 | -2.522 | -1.627 |
| H26 | 1.513 | -3.717 | -2.559 |
| H27 | -0.717 | -3.420 | -1.524 |
| H28 | -0.983 | -1.931 | 0.435 |

# [SiH3][C@@H]1COO1

0.174 eV higher:
| atom | x (Å) | y (Å) | z (Å) |
| --- | --- | --- | --- |
| Si1 | 0.964 | -0.366 | -1.152 |
| C2 | -0.001 | -0.388 | 0.437 |
| C3 | -1.132 | 0.518 | 0.621 |
| O4 | -0.611 | 0.860 | 1.934 |
| O5 | 0.671 | 0.336 | 1.448 |
| H6 | 0.241 | -1.150 | -2.197 |
| H7 | 2.300 | -0.928 | -0.948 |
| H8 | 1.136 | 1.021 | -1.619 |
| H9 | -0.208 | -1.399 | 0.745 |
| H10 | -1.164 | 1.379 | -0.035 |
| H11 | -2.173 | 0.091 | 0.743 |

Relaxed:
| atom | x (Å) | y (Å) | z (Å) |
| --- | --- | --- | --- |
| Si1 | 0.982 | -0.362 | -1.185 |
| C2 | 0.013 | -0.396 | 0.430 |
| C3 | -1.171 | 0.530 | 0.642 |
| O4 | -0.615 | 0.910 | 1.922 |
| O5 | 0.699 | 0.331 | 1.496 |
| H6 | 0.235 | -1.148 | -2.187 |
| H7 | 2.310 | -0.962 | -0.971 |
| H8 | 1.110 | 1.034 | -1.635 |
| H9 | -0.209 | -1.410 | 0.774 |
| H10 | -1.198 | 1.389 | -0.030 |
| H11 | -2.155 | 0.083 | 0.746 |